Bond dissociation enthalpies (calculated, isolated molecules, 298.15 K, ±2 kJ/mol):

OCCC1CC(CCO)C1NO:

{"bond": "C-O", "radicals_formed": "[OH] (hydroxyl radical) + [CH2]CC1CC(CCO)C1NO", "bond_dissociation_enthalpy_kj_per_mol": 400}
{"bond": "C-C", "radicals_formed": "[CH2]O + [CH2]C1CC(CCO)C1NO", "bond_dissociation_enthalpy_kj_per_mol": 365}
{"bond": "C-C", "radicals_formed": "[CH2]CO + OCCC1C[CH]C1NO", "bond_dissociation_enthalpy_kj_per_mol": 389}
{"bond": "C-N", "radicals_formed": "OCCC1[CH]C(CCO)C1 + [NH]O", "bond_dissociation_enthalpy_kj_per_mol": 323}
{"bond": "N-O", "radicals_formed": "[NH]C1C(CCO)CC1CCO + [OH] (hydroxyl radical)", "bond_dissociation_enthalpy_kj_per_mol": 269}
{"bond": "O-H", "radicals_formed": "[O]CCC1CC(CCO)C1NO + [H] (hydrogen atom)", "bond_dissociation_enthalpy_kj_per_mol": 442}
{"bond": "C-H", "radicals_formed": "O[CH]CC1CC(CCO)C1NO + [H] (hydrogen atom)", "bond_dissociation_enthalpy_kj_per_mol": 400}
{"bond": "C-H", "radicals_formed": "OC[CH]C1CC(CCO)C1NO + [H] (hydrogen atom)", "bond_dissociation_enthalpy_kj_per_mol": 409}
{"bond": "C-H", "radicals_formed": "OCC[C]1CC(CCO)C1NO + [H] (hydrogen atom)", "bond_dissociation_enthalpy_kj_per_mol": 412}
{"bond": "C-H", "radicals_formed": "OCCC1[CH]C(CCO)C1NO + [H] (hydrogen atom)", "bond_dissociation_enthalpy_kj_per_mol": 421}
{"bond": "C-H", "radicals_formed": "OCCC1CC(CCO)[C]1NO + [H] (hydrogen atom)", "bond_dissociation_enthalpy_kj_per_mol": 393}
{"bond": "N-H", "radicals_formed": "OCCC1CC(CCO)C1[N]O + [H] (hydrogen atom)", "bond_dissociation_enthalpy_kj_per_mol": 353}
{"bond": "O-H", "radicals_formed": "[O]NC1C(CCO)CC1CCO + [H] (hydrogen atom)", "bond_dissociation_enthalpy_kj_per_mol": 302}

OCCC1CC2CCCCC2C1:

{"bond": "C-O", "radicals_formed": "[OH] (hydroxyl radical) + [CH2]CC1CC2CCCCC2C1", "bond_dissociation_enthalpy_kj_per_mol": 393}
{"bond": "C-C", "radicals_formed": "[CH2]O + [CH2]C1CC2CCCCC2C1", "bond_dissociation_enthalpy_kj_per_mol": 362}
{"bond": "C-C", "radicals_formed": "[CH2]CO + [CH]1CC2CCCCC2C1", "bond_dissociation_enthalpy_kj_per_mol": 359}
{"bond": "O-H", "radicals_formed": "[O]CCC1CC2CCCCC2C1 + [H] (hydrogen atom)", "bond_dissociation_enthalpy_kj_per_mol": 437}
{"bond": "C-H", "radicals_formed": "O[CH]CC1CC2CCCCC2C1 + [H] (hydrogen atom)", "bond_dissociation_enthalpy_kj_per_mol": 396}
{"bond": "C-H", "radicals_formed": "OC[CH]C1CC2CCCCC2C1 + [H] (hydrogen atom)", "bond_dissociation_enthalpy_kj_per_mol": 414}
{"bond": "C-H", "radicals_formed": "OCC[C]1CC2CCCCC2C1 + [H] (hydrogen atom)", "bond_dissociation_enthalpy_kj_per_mol": 394}
{"bond": "C-H", "radicals_formed": "OCCC1[CH]C2CCCCC2C1 + [H] (hydrogen atom)", "bond_dissociation_enthalpy_kj_per_mol": 407}
{"bond": "C-H", "radicals_formed": "OCCC1C[C]2CCCCC2C1 + [H] (hydrogen atom)", "bond_dissociation_enthalpy_kj_per_mol": 398}
{"bond": "C-H", "radicals_formed": "OCCC1CC2[CH]CCCC2C1 + [H] (hydrogen atom)", "bond_dissociation_enthalpy_kj_per_mol": 413}
{"bond": "C-H", "radicals_formed": "OCCC1CC2C[CH]CCC2C1 + [H] (hydrogen atom)", "bond_dissociation_enthalpy_kj_per_mol": 413}

OCCC1CC2CCCCC2N1:

{"bond": "C-O", "radicals_formed": "[OH] (hydroxyl radical) + [CH2]CC1CC2CCCCC2N1", "bond_dissociation_enthalpy_kj_per_mol": 410}
{"bond": "C-C", "radicals_formed": "[CH2]O + [CH2]C1CC2CCCCC2N1", "bond_dissociation_enthalpy_kj_per_mol": 377}
{"bond": "C-C", "radicals_formed": "[CH2]CO + [CH]1CC2CCCCC2N1", "bond_dissociation_enthalpy_kj_per_mol": 356}
{"bond": "O-H", "radicals_formed": "[O]CCC1CC2CCCCC2N1 + [H] (hydrogen atom)", "bond_dissociation_enthalpy_kj_per_mol": 450}
{"bond": "C-H", "radicals_formed": "O[CH]CC1CC2CCCCC2N1 + [H] (hydrogen atom)", "bond_dissociation_enthalpy_kj_per_mol": 387}
{"bond": "C-H", "radicals_formed": "OC[CH]C1CC2CCCCC2N1 + [H] (hydrogen atom)", "bond_dissociation_enthalpy_kj_per_mol": 419}
{"bond": "C-H", "radicals_formed": "OCC[C]1CC2CCCCC2N1 + [H] (hydrogen atom)", "bond_dissociation_enthalpy_kj_per_mol": 376}
{"bond": "C-H", "radicals_formed": "OCCC1[CH]C2CCCCC2N1 + [H] (hydrogen atom)", "bond_dissociation_enthalpy_kj_per_mol": 407}
{"bond": "C-H", "radicals_formed": "OCCC1C[C]2CCCCC2N1 + [H] (hydrogen atom)", "bond_dissociation_enthalpy_kj_per_mol": 400}
{"bond": "C-H", "radicals_formed": "OCCC1CC2[CH]CCCC2N1 + [H] (hydrogen atom)", "bond_dissociation_enthalpy_kj_per_mol": 414}
{"bond": "C-H", "radicals_formed": "OCCC1CC2C[CH]CCC2N1 + [H] (hydrogen atom)", "bond_dissociation_enthalpy_kj_per_mol": 416}
{"bond": "C-H", "radicals_formed": "OCCC1CC2CC[CH]CC2N1 + [H] (hydrogen atom)", "bond_dissociation_enthalpy_kj_per_mol": 412}
{"bond": "C-H", "radicals_formed": "OCCC1CC2CCC[CH]C2N1 + [H] (hydrogen atom)", "bond_dissociation_enthalpy_kj_per_mol": 414}
{"bond": "C-H", "radicals_formed": "OCCC1CC2CCCC[C]2N1 + [H] (hydrogen atom)", "bond_dissociation_enthalpy_kj_per_mol": 386}
{"bond": "N-H", "radicals_formed": "OCCC1CC2CCCCC2[N]1 + [H] (hydrogen atom)", "bond_dissociation_enthalpy_kj_per_mol": 390}